**Reaction enthalpies from bond strengths (computed, isolated molecules, 298.15 K, bond dissociation enthalpies in kJ/mol, ±1.8 kJ/mol)**

CSC(C)C=O + N -> CN + CSCC=O
Broken: C-C in CSC(C)C=O 306.9, N-H in N 448.6
Formed: C-N in CN 352.4, C-H in CSCC=O 347.3
ΔH = 755.5 - 699.7 = 55.8 kJ/mol